Calculated bond strengths (isolated molecules, 298.15 K, machine-learned potential, ±0.02 eV):

**O=C(O)c1cccc2cc(-c3ccccc3)[nH]c12**

bond: radicals formed | bond dissociation enthalpy (eV)
N-H: O=C(O)c1cccc2c1[N]C(c1ccccc1)=C2 + hydrogen atom, [H] | 4.299
C-O: O=[C]c1cccc2cc(-c3ccccc3)[nH]c12 + hydroxyl radical, [OH] | 4.782
O-H: [O]C(=O)c1cccc2cc(-c3ccccc3)[nH]c12 + hydrogen atom, [H] | 4.821
C-H: O=C(O)c1cccc2cc(-c3[c]cccc3)[nH]c12 + hydrogen atom, [H] | 4.860
C-H: O=C(O)c1cccc2cc(-c3c[c]ccc3)[nH]c12 + hydrogen atom, [H] | 4.887
C-C: O=[C]O + [c]1cccc2cc(-c3ccccc3)[nH]c12 | 4.887
C-H: O=C(O)c1cc[c]c2cc(-c3ccccc3)[nH]c12 + hydrogen atom, [H] | 4.900
C-H: O=C(O)c1cccc2cc(-c3cc[c]cc3)[nH]c12 + hydrogen atom, [H] | 4.903
C-H: O=C(O)c1c[c]cc2cc(-c3ccccc3)[nH]c12 + hydrogen atom, [H] | 4.916
C-H: O=C(O)c1[c]ccc2cc(-c3ccccc3)[nH]c12 + hydrogen atom, [H] | 4.952
C-H: O=C(O)c1cccc2[c]c(-c3ccccc3)[nH]c12 + hydrogen atom, [H] | 5.194
C-C: O=C(O)c1cccc2c[c][nH]c12 + phenyl radical, [c]1ccccc1 | 5.487

**O=C(O)c1cccc2cc(CO)[nH]c12**

C-O: [CH2]c1cc2cccc(C(=O)O)c2[nH]1 + hydroxyl radical, [OH] | 3.411
C-H: O=C(O)c1cccc2cc([CH]O)[nH]c12 + hydrogen atom, [H] | 3.566
N-H: O=C(O)c1cccc2c1[N]C(CO)=C2 + hydrogen atom, [H] | 4.367
O-H: [O]Cc1cc2cccc(C(=O)O)c2[nH]1 + hydrogen atom, [H] | 4.596
C-C: O=C(O)c1cccc2c[c][nH]c12 + [CH2]O | 4.661
C-O: O=[C]c1cccc2cc(CO)[nH]c12 + hydroxyl radical, [OH] | 4.778
O-H: [O]C(=O)c1cccc2cc(CO)[nH]c12 + hydrogen atom, [H] | 4.820
C-C: O=[C]O + OCc1cc2ccc[c]c2[nH]1 | 4.860
C-H: O=C(O)c1cc[c]c2cc(CO)[nH]c12 + hydrogen atom, [H] | 4.898
C-H: O=C(O)c1c[c]cc2cc(CO)[nH]c12 + hydrogen atom, [H] | 4.919
C-H: O=C(O)c1[c]ccc2cc(CO)[nH]c12 + hydrogen atom, [H] | 4.951
C-H: O=C(O)c1cccc2[c]c(CO)[nH]c12 + hydrogen atom, [H] | 5.208

**O=C(O)c1cccc2cc(F)[nH]c12**

N-H: O=C(O)c1cccc2c1[N]C(F)=C2 + hydrogen atom, [H] | 4.129
C-O: O=[C]c1cccc2cc(F)[nH]c12 + hydroxyl radical, [OH] | 4.794
O-H: [O]C(=O)c1cccc2cc(F)[nH]c12 + hydrogen atom, [H] | 4.843
C-C: O=[C]O + Fc1cc2ccc[c]c2[nH]1 | 4.884
C-H: O=C(O)c1cc[c]c2cc(F)[nH]c12 + hydrogen atom, [H] | 4.909
C-H: O=C(O)c1c[c]cc2cc(F)[nH]c12 + hydrogen atom, [H] | 4.919
C-H: O=C(O)c1[c]ccc2cc(F)[nH]c12 + hydrogen atom, [H] | 4.960
C-H: O=C(O)c1cccc2[c]c(F)[nH]c12 + hydrogen atom, [H] | 5.289
C-F: O=C(O)c1cccc2c[c][nH]c12 + fluorine atom, [F] | 5.631

**O=C(O)c1cccc2cc([N+](=O)[O-])[nH]c12**

C-N: O=C(O)c1cccc2c[c][nH]c12 + O=[N+][O-] | 3.383
N-H: O=C(O)c1cccc2c1[N]C([N+](=O)[O-])=C2 + hydrogen atom, [H] | 4.478
C-O: O=[C]c1cccc2cc([N+](=O)[O-])[nH]c12 + hydroxyl radical, [OH] | 4.806
C-C: O=[C]O + O=[N+]([O-])c1cc2ccc[c]c2[nH]1 | 4.840
O-H: [O]C(=O)c1cccc2cc([N+](=O)[O-])[nH]c12 + hydrogen atom, [H] | 4.864
C-H: O=C(O)c1cc[c]c2cc([N+](=O)[O-])[nH]c12 + hydrogen atom, [H] | 4.931
C-H: O=C(O)c1c[c]cc2cc([N+](=O)[O-])[nH]c12 + hydrogen atom, [H] | 4.933
C-H: O=C(O)c1[c]ccc2cc([N+](=O)[O-])[nH]c12 + hydrogen atom, [H] | 4.960
C-H: O=C(O)c1cccc2[c]c([N+](=O)[O-])[nH]c12 + hydrogen atom, [H] | 5.300

**O=Cc1cc2cccc(Br)c2[nH]1**

C-Br: O=Cc1cc2ccc[c]c2[nH]1 + bromine atom, [Br] | 3.639
C-H: O=[C]c1cc2cccc(Br)c2[nH]1 + hydrogen atom, [H] | 4.014
N-H: O=CC1=Cc2cccc(Br)c2[N]1 + hydrogen atom, [H] | 4.221
C-C: formyl radical, [CH]=O + Brc1cccc2c[c][nH]c12 | 4.698
C-H: O=Cc1cc2c[c]cc(Br)c2[nH]1 + hydrogen atom, [H] | 4.916
C-H: O=Cc1cc2[c]ccc(Br)c2[nH]1 + hydrogen atom, [H] | 4.940
C-H: O=Cc1cc2cc[c]c(Br)c2[nH]1 + hydrogen atom, [H] | 4.954
C-H: O=Cc1[c]c2cccc(Br)c2[nH]1 + hydrogen atom, [H] | 5.215

**O=Cc1cc2cccc(C(=O)O)c2[nH]1**

C-H: O=[C]c1cc2cccc(C(=O)O)c2[nH]1 + hydrogen atom, [H] | 4.000
N-H: O=CC1=Cc2cccc(C(=O)O)c2[N]1 + hydrogen atom, [H] | 4.477
C-C: formyl radical, [CH]=O + O=C(O)c1cccc2c[c][nH]c12 | 4.662
C-O: O=[C]c1cccc2cc(C=O)[nH]c12 + hydroxyl radical, [OH] | 4.788
C-C: O=Cc1cc2ccc[c]c2[nH]1 + O=[C]O | 4.828
O-H: [O]C(=O)c1cccc2cc(C=O)[nH]c12 + hydrogen atom, [H] | 4.839
C-H: O=Cc1cc2[c]ccc(C(=O)O)c2[nH]1 + hydrogen atom, [H] | 4.914
C-H: O=Cc1cc2c[c]cc(C(=O)O)c2[nH]1 + hydrogen atom, [H] | 4.929
C-H: O=Cc1cc2cc[c]c(C(=O)O)c2[nH]1 + hydrogen atom, [H] | 4.952
C-H: O=Cc1[c]c2cccc(C(=O)O)c2[nH]1 + hydrogen atom, [H] | 5.222

**O=Cc1cc2cccc(C=O)c2[nH]1**

C-H: O=[C]c1cc2cccc(C=O)c2[nH]1 + hydrogen atom, [H] | 3.999
C-H: O=[C]c1cccc2cc(C=O)[nH]c12 + hydrogen atom, [H] | 3.999
N-H: O=CC1=Cc2cccc(C=O)c2[N]1 + hydrogen atom, [H] | 4.349
C-C: O=Cc1cc2ccc[c]c2[nH]1 + formyl radical, [CH]=O | 4.507
C-C: formyl radical, [CH]=O + O=Cc1cccc2c[c][nH]c12 | 4.652
C-H: O=Cc1cc2[c]ccc(C=O)c2[nH]1 + hydrogen atom, [H] | 4.914
C-H: O=Cc1cc2c[c]cc(C=O)c2[nH]1 + hydrogen atom, [H] | 4.930
C-H: O=Cc1cc2cc[c]c(C=O)c2[nH]1 + hydrogen atom, [H] | 4.932
C-H: O=Cc1[c]c2cccc(C=O)c2[nH]1 + hydrogen atom, [H] | 5.221

**O=Cc1cc2cccc(CO)c2[nH]1**

C-O: [CH2]c1cccc2cc(C=O)[nH]c12 + hydroxyl radical, [OH] | 3.553
C-H: O=Cc1cc2cccc([CH]O)c2[nH]1 + hydrogen atom, [H] | 3.577
C-H: O=[C]c1cc2cccc(CO)c2[nH]1 + hydrogen atom, [H] | 4.000
N-H: O=CC1=Cc2cccc(CO)c2[N]1 + hydrogen atom, [H] | 4.198
C-C: O=Cc1cc2ccc[c]c2[nH]1 + [CH2]O | 4.450
O-H: [O]Cc1cccc2cc(C=O)[nH]c12 + hydrogen atom, [H] | 4.583
C-C: formyl radical, [CH]=O + OCc1cccc2c[c][nH]c12 | 4.689
C-H: O=Cc1cc2cc[c]c(CO)c2[nH]1 + hydrogen atom, [H] | 4.902
C-H: O=Cc1cc2c[c]cc(CO)c2[nH]1 + hydrogen atom, [H] | 4.912
C-H: O=Cc1cc2[c]ccc(CO)c2[nH]1 + hydrogen atom, [H] | 4.921
C-H: O=Cc1[c]c2cccc(CO)c2[nH]1 + hydrogen atom, [H] | 5.208